Electron affinities of radicals, computed (isolated molecules, 298.15 K, ±3 kJ/mol)

radical	anion	electron affinity (kJ/mol)
CCCC(=O)Nc1cccc(C[NH])c1	CCCC(=O)Nc1cccc(C[NH-])c1	118.7
CC[CH]C(=O)Nc1cccc(CC)c1	CC[CH-]C(=O)Nc1cccc(CC)c1	170.8
CC[CH]C(=O)Nc1cccc(C(C)(C)C)c1	CC[CH-]C(=O)Nc1cccc(C(C)(C)C)c1	172.8
CC[CH]C(=O)Nc1cccc(CN)c1	CC[CH-]C(=O)Nc1cccc(CN)c1	179.1
CC[CH]C(=O)Nc1cccc(C(=O)O)c1	CC[CH-]C(=O)Nc1cccc(C(=O)O)c1	189.4
CC[CH]C(=O)Nc1cccc(Cl)c1	CC[CH-]C(=O)Nc1cccc(Cl)c1	190.1
CC[CH]C(=O)Nc1cccc(C(C)=O)c1	CC[CH-]C(=O)Nc1cccc(C(C)=O)c1	194.2
CC[CH]C(=O)Nc1cccc(C=O)c1	CC[CH-]C(=O)Nc1cccc(C=O)c1	197.3
CC[CH]C(=O)Nc1cccc(C(F)(F)F)c1	CC[CH-]C(=O)Nc1cccc(C(F)(F)F)c1	197.9
[CH2]C(=O)c1cccc(NC(=O)CCC)c1	[CH2-]C(=O)c1cccc(NC(=O)CCC)c1	214.3
CCCC(=O)[N]c1cccc(CC)c1	CCCC(=O)[N-]c1cccc(CC)c1	257.6
CCCC(=O)[N]c1cccc(CN)c1	CCCC(=O)[N-]c1cccc(CN)c1	267.7
CCCC(=O)[N]c1cccc(C(C)(C)C)c1	CCCC(=O)[N-]c1cccc(C(C)(C)C)c1	272.6
CCCC(=O)[N]c1cccc(Cl)c1	CCCC(=O)[N-]c1cccc(Cl)c1	285.7
CCCC(=O)[N]c1cccc(C(C)=O)c1	CCCC(=O)[N-]c1cccc(C(C)=O)c1	289.3
CCCC(=O)[N]c1cccc(C=O)c1	CCCC(=O)[N-]c1cccc(C=O)c1	296.4
CCCC(=O)[N]c1cccc(C(F)(F)F)c1	CCCC(=O)[N-]c1cccc(C(F)(F)F)c1	297.1
CCCC(=O)[N]c1cccc(C(=O)O)c1	CCCC(=O)[N-]c1cccc(C(=O)O)c1	297.9
CCCC(=O)Nc1cccc(C([O])=O)c1	CCCC(=O)Nc1cccc(C(=O)[O-])c1	362.0